Tautomeric equilibria (computed, gas phase, 298.15 K, ±0.02 eV):

tautomer A: tautomer B | ΔH (A to B) (eV) | ΔG (A to B) (eV)
CC(=O)OCC=NCC(C)C: C=C(O)OCC=NCC(C)C | 1.077 | 1.138
CC(=O)OCC=NCC1CC1: C=C(O)OCC=NCC1CC1 | 1.127 | 1.147